# Conformers (calculated, gas phase, atoms numbered as in the SMILES, hydrogens last, from a machine-learned potential, ±0.4 kJ/mol)

## N#CC[C@@H]1N[C@H]1C1CCC1

conformer: shape | energy above the lowest (kJ/mol)
1: C2-C3-C4-N5 40°; N5-C6-C7-C8 -68° | 0.0
2: C2-C3-C4-N5 156°; N5-C6-C7-C8 -87° | 1.0
3: C2-C3-C4-N5 158°; N5-C6-C7-C8 40° | 2.2
4: C2-C3-C4-N5 -85°; N5-C6-C7-C8 167° | 3.1
5: C2-C3-C4-N5 -85°; N5-C6-C7-C8 -64° | 3.3

## N#CC[C@@H]1N[C@H]1N

1: C2-C3-C4-N5 156°; N5-C6-N7-H13 -92° | 0.0
2: C2-C3-C4-N5 40°; N5-C6-N7-H13 -84° | 2.3
3: C2-C3-C4-N5 -85°; N5-C6-N7-H13 -92° | 3.7
4: C2-C3-C4-N5 -84°; N5-C6-N7-H13 -76° | 7.6
5: C2-C3-C4-N5 161°; N5-C6-N7-H13 -74° | 7.9

## N#CC[C@@H]1N[C@@H]1c1ccc(Cl)cc1

1: C2-C3-C4-N5 154°; N5-C6-C7-C8 20° | 0.0
2: C2-C3-C4-N5 -81°; N5-C6-C7-C8 7° | 1.9
3: C2-C3-C4-N5 161°; N5-C6-C7-C8 35° | 12.1
4: C2-C3-C4-N5 -76°; N5-C6-C7-C8 27° | 16.6
5: C2-C3-C4-N5 19°; N5-C6-C7-C8 37° | 18.5